Tautomeric equilibria (computed, isolated molecules, 298.15 K, ±0.5 kcal/mol)

tautomer A: tautomer B, ΔH (A to B) (kcal/mol), ΔG (A to B) (kcal/mol), B at equilibrium (%)
CC(=O)ON1CC(C(C)C)C=C1O: CC(=O)ON1CC(C(C)C)CC1=O, -18.4, -18.7, >99
C=C(O)ON1CC(C(C)C)C=C1O: CC(=O)ON1CC(C(C)C)CC1=O, -43.7, -44.4, >99
C=C(O)ON1CC(C(C)C)CC1=O: CC(=O)ON1CC(C(C)C)CC1=O, -21.1, -22.0, >99
CC(=C(O)O)C(F)F: CC(C(=O)O)C(F)F, -22.4, -22.2, >99
CS(=O)(=O)C1CC(=C(O)O)CO1: CS(=O)(=O)C1CC(C(=O)O)CO1, -26.0, -25.3, >99
C=C(C)C(C=CO)CC=C(O)O: C=C(C)C(CC=O)CCC(=O)O, -34.0, -34.4, >99
C=C(C)C(CC=O)CC=C(O)O: C=C(C)C(CC=O)CCC(=O)O, -24.8, -25.6, >99
C=C(C)C(C=CO)CCC(=O)O: C=C(C)C(CC=O)CCC(=O)O, -9.7, -9.9, >99
CC(=O)C=C(O)C=C(O)C(=O)O: CC(=O)CC(=O)CC(=O)C(=O)O, 2.9, 2.2, 2
CC(=O)C=C(O)CC(=O)C(=O)O: CC(=O)CC(=O)CC(=O)C(=O)O, 0.9, 0.8, 22
C=C(O)C=C(O)C=C(O)C(=O)O: CC(=O)CC(=O)CC(=O)C(=O)O, -14.7, -15.7, >99
CC(=O)CC(=O)C=C(O)C(=O)O: CC(=O)CC(=O)CC(=O)C(=O)O, 0.8, 0.7, 23
C=C(O)Oc1ccc(C#N)o1: CC(=O)Oc1ccc(C#N)o1, -26.4, -26.7, >99